A relaxed molecule, calculated positions (Å). Atoms in the order of the SMILES, hydrogens last

**C/N=C(/COC(F)(F)F)c1ccc(C#N)cc1**

atom x y z
C1 -2.399 -0.832 -1.605
N2 -1.842 0.507 -1.530
C3 -0.720 0.715 -0.972
C4 -0.184 2.124 -1.056
O5 0.416 2.567 0.173
C6 -0.439 3.018 1.100
F7 -1.135 4.079 0.685
F8 0.256 3.366 2.165
F9 -1.337 2.094 1.468
C10 0.142 -0.287 -0.281
C11 1.439 -0.528 -0.736
C12 2.247 -1.458 -0.100
C13 1.764 -2.142 1.016
C14 2.598 -3.102 1.680
N15 3.272 -3.877 2.214
C16 0.475 -1.895 1.489
C17 -0.330 -0.973 0.839
H18 -2.722 -1.002 -2.630
H19 -3.288 -0.869 -0.977
H20 -1.715 -1.627 -1.304
H21 0.630 2.175 -1.776
H22 -0.982 2.792 -1.369
H23 1.818 0.005 -1.598
H24 3.248 -1.653 -0.457
H25 0.114 -2.424 2.359
H26 -1.326 -0.771 1.206